Tautomeric equilibria, calculated (isolated molecules, 298.15 K, machine-learned potential, ±2 kJ/mol):

{"tautomer_a": "CSC1CCCC(C=O)N1", "tautomer_b": "CSC1CCCC(=CO)N1", "delta_h_a_to_b_kj_per_mol": 25.8, "delta_g_a_to_b_kj_per_mol": 23.5, "b_at_equilibrium": "<1"}
{"tautomer_a": "CSC1CCCC(NC(C)=O)N1", "tautomer_b": "C=C(O)NC1CCCC(SC)N1", "delta_h_a_to_b_kj_per_mol": 93.7, "delta_g_a_to_b_kj_per_mol": 99.3, "b_at_equilibrium": "<1"}
{"tautomer_a": "CSC1CCCC(NC(C)=O)N1", "tautomer_b": "CSC1CCCC(N=C(C)O)N1", "delta_h_a_to_b_kj_per_mol": 53.4, "delta_g_a_to_b_kj_per_mol": 58.2, "b_at_equilibrium": "<1"}
{"tautomer_a": "N#CC1CCCC(C(=O)O)N1", "tautomer_b": "N#CC1CCCC(=C(O)O)N1", "delta_h_a_to_b_kj_per_mol": 91.8, "delta_g_a_to_b_kj_per_mol": 90.6, "b_at_equilibrium": "<1"}
{"tautomer_a": "N#CC1CCCC(C=O)N1", "tautomer_b": "N#CC1CCCC(=CO)N1", "delta_h_a_to_b_kj_per_mol": 22.6, "delta_g_a_to_b_kj_per_mol": 20.8, "b_at_equilibrium": "<1"}
{"tautomer_a": "NC(=O)C1CCCC(C(F)(F)F)N1", "tautomer_b": "NC(O)=C1CCCC(C(F)(F)F)N1", "delta_h_a_to_b_kj_per_mol": 101.6, "delta_g_a_to_b_kj_per_mol": 100.8, "b_at_equilibrium": "<1"}
{"tautomer_a": "NC(=O)C1CCCC(C(F)(F)F)N1", "tautomer_b": "N=C(O)C1CCCC(C(F)(F)F)N1", "delta_h_a_to_b_kj_per_mol": 51.5, "delta_g_a_to_b_kj_per_mol": 52.7, "b_at_equilibrium": "<1"}
{"tautomer_a": "NC(=O)C1CCCC(C(N)=O)N1", "tautomer_b": "N=C(O)C1CCCC(C(N)=O)N1", "delta_h_a_to_b_kj_per_mol": 47.3, "delta_g_a_to_b_kj_per_mol": 49.4, "b_at_equilibrium": "<1"}
{"tautomer_a": "NC(=O)C1CCCC(C(N)=O)N1", "tautomer_b": "NC(O)=C1CCCC(=C(N)O)N1", "delta_h_a_to_b_kj_per_mol": 201.6, "delta_g_a_to_b_kj_per_mol": 200.8, "b_at_equilibrium": "<1"}
{"tautomer_a": "NC(=O)C1CCCC(C(N)=O)N1", "tautomer_b": "NC(=O)C1CCCC(=C(N)O)N1", "delta_h_a_to_b_kj_per_mol": 95.0, "delta_g_a_to_b_kj_per_mol": 95.2, "b_at_equilibrium": "<1"}
{"tautomer_a": "NC(=O)C1CCCC(C(N)=O)N1", "tautomer_b": "N=C(O)C1CCCC(=C(N)O)N1", "delta_h_a_to_b_kj_per_mol": 145.6, "delta_g_a_to_b_kj_per_mol": 147.0, "b_at_equilibrium": "<1"}
{"tautomer_a": "NC(=O)C1CCCC(Cl)N1", "tautomer_b": "N=C(O)C1CCCC(Cl)N1", "delta_h_a_to_b_kj_per_mol": 59.3, "delta_g_a_to_b_kj_per_mol": 59.6, "b_at_equilibrium": "<1"}
{"tautomer_a": "NC(=O)C1CCCC(Cl)N1", "tautomer_b": "NC(O)=C1CCCC(Cl)N1", "delta_h_a_to_b_kj_per_mol": 98.1, "delta_g_a_to_b_kj_per_mol": 96.9, "b_at_equilibrium": "<1"}
{"tautomer_a": "NC(=O)C1CCCC(S)N1", "tautomer_b": "N=C(O)C1CCCC(S)N1", "delta_h_a_to_b_kj_per_mol": 52.4, "delta_g_a_to_b_kj_per_mol": 54.1, "b_at_equilibrium": "<1"}
{"tautomer_a": "NC(=O)C1CCCC(S)N1", "tautomer_b": "NC(O)=C1CCCC(S)N1", "delta_h_a_to_b_kj_per_mol": 99.6, "delta_g_a_to_b_kj_per_mol": 99.4, "b_at_equilibrium": "<1"}
{"tautomer_a": "NC(=O)C1CCCC([N+](=O)[O-])N1", "tautomer_b": "N=C(O)C1CCCC(=[N+]([O-])O)N1", "delta_h_a_to_b_kj_per_mol": 80.6, "delta_g_a_to_b_kj_per_mol": 80.1, "b_at_equilibrium": "<1"}
{"tautomer_a": "NC(=O)C1CCCC([N+](=O)[O-])N1", "tautomer_b": "NC(O)=C1CCCC(=[N+]([O-])O)N1", "delta_h_a_to_b_kj_per_mol": 129.3, "delta_g_a_to_b_kj_per_mol": 126.0, "b_at_equilibrium": "<1"}
{"tautomer_a": "NC(=O)C1CCCC([N+](=O)[O-])N1", "tautomer_b": "NC(=O)C1CCCC(=[N+]([O-])O)N1", "delta_h_a_to_b_kj_per_mol": 29.8, "delta_g_a_to_b_kj_per_mol": 27.7, "b_at_equilibrium": "<1"}
{"tautomer_a": "NC(=O)C1CCCC([N+](=O)[O-])N1", "tautomer_b": "NC(O)=C1CCCC([N+](=O)[O-])N1", "delta_h_a_to_b_kj_per_mol": 102.7, "delta_g_a_to_b_kj_per_mol": 101.9, "b_at_equilibrium": "<1"}
{"tautomer_a": "NC(=O)C1CCCC(c2ccccc2)N1", "tautomer_b": "N=C(O)C1CCCC(c2ccccc2)N1", "delta_h_a_to_b_kj_per_mol": 50.3, "delta_g_a_to_b_kj_per_mol": 51.4, "b_at_equilibrium": "<1"}
{"tautomer_a": "NC(=O)C1CCCC(c2ccccc2)N1", "tautomer_b": "NC(O)=C1CCCC(c2ccccc2)N1", "delta_h_a_to_b_kj_per_mol": 102.1, "delta_g_a_to_b_kj_per_mol": 100.9, "b_at_equilibrium": "<1"}
{"tautomer_a": "NC(=O)C1CCCCN1", "tautomer_b": "NC(O)=C1CCCCN1", "delta_h_a_to_b_kj_per_mol": 90.5, "delta_g_a_to_b_kj_per_mol": 90.5, "b_at_equilibrium": "<1"}
{"tautomer_a": "NC(=O)C1CCCCN1", "tautomer_b": "N=C(O)C1CCCCN1", "delta_h_a_to_b_kj_per_mol": 50.6, "delta_g_a_to_b_kj_per_mol": 51.8, "b_at_equilibrium": "<1"}
{"tautomer_a": "NC1CCCC(C=O)N1", "tautomer_b": "NC1CCCC(=CO)N1", "delta_h_a_to_b_kj_per_mol": 22.4, "delta_g_a_to_b_kj_per_mol": 18.3, "b_at_equilibrium": "<1"}